## Acidities, calculated (gas phase, 298.15 K, machine-learned potential, ±0.6 kcal/mol)

### CC(C)c1ccc2cccc(CN)c2c1

ion formed: atom | deprotonation enthalpy (kcal/mol)
CC(C)c1ccc2cccc(C[NH-])c2c1: N | 387.8

### CC(C)c1ccc2cccc(CO)c2c1

CC(C)c1ccc2cccc(C[O-])c2c1: O | 367.7